**Vibrations of O=S(=O)(N[C@@]12CCCC[C@H]1Cc1cnncc1C2)[C@H]1CCSCN1, C16H24N4O2S2, computed (isolated molecules, harmonic)**

Frequencies (harmonic, cm-1): 28, 38, 49, 67, 89, 92, 106, 150, 178, 197, 202, 224, 231, 246, 252, 261, 288, 302, 322, 336, 352, 359, 385, 416, 426, 440, 452, 461, 472, 494, 526, 532, 569, 577, 606, 632, 649, 658, 692, 727, 748, 769, 798, 807, 815, 822, 863, 871, 878, 883, 898, 910, 915, 937, 956, 963, 980, 986, 1004, 1011, 1018, 1026, 1037, 1054, 1083, 1102, 1112, 1126, 1136, 1157, 1169, 1173, 1184, 1187, 1195, 1211, 1218, 1232, 1240, 1248, 1254, 1272, 1284, 1293, 1300, 1316, 1319, 1319, 1323, 1328, 1361, 1369, 1373, 1375, 1379, 1386, 1394, 1396, 1406, 1413, 1454, 1472, 1475, 1477, 1480, 1483, 1483, 1490, 1493, 1500, 1503, 1514, 1618, 1623, 2955, 2968, 2996, 3011, 3022, 3024, 3025, 3033, 3039, 3039, 3054, 3062, 3069, 3084, 3089, 3105, 3110, 3113, 3119, 3120, 3164, 3176, 3499, 3550
Zero-point energy: 10.982 eV
Entropy at 298.15 K (vibrations below 60 cm^-1 counted as 60): 621.1 J/(mol K)
Rotational constants (GHz): 0.294, 0.195, 0.133